A distorted molecule: calculated positions (bohr) and forces (hartree/bohr, ±0.00018); atoms in the order of the SMILES, hydrogens last

## O=C(O)Cc1ccccn1

Energy above the relaxed shape: 0.1777 hartree

{"atoms": ["O", "C", "O", "C", "C", "C", "C", "C", "C", "N", "H", "H", "H", "H", "H", "H", "H"],
 "positions": [[-5.833, 2.853, -2.956], [-4.074, 1.647, -2.864], [-2.415, 1.216, -4.912], [-3.279, -0.057, -0.279], [-0.761, -0.504, 0.248], [0.261, -0.085, 2.595], [2.715, -0.033, 3.418], [4.569, -0.548, 1.515], [3.263, -0.741, -0.697], [1.164, -0.767, -1.269], [-0.767, 0.179, -3.943], [-4.441, 0.52, 1.362], [-3.866, -1.855, -0.883], [-1.303, 0.412, 4.179], [3.235, -0.016, 5.26], [6.441, -0.719, 1.798], [4.856, -1.342, -2.626]],
 "forces": [[-0.0923, 0.0628, -0.0048], [0.1297, -0.088, 0.009], [0.0358, -0.0329, 0.0766], [-0.0757, 0.028, -0.0509], [0.092, 0.0415, 0.0795], [-0.0969, 0.0272, 0.1045], [0.0358, -0.0296, -0.0739], [-0.1057, 0.0242, 0.0469], [0.3279, -0.0453, -0.0605], [-0.2458, -0.0101, -0.1417], [-0.051, 0.0355, -0.0396], [0.0107, -0.0005, -0.0128], [-0.0279, -0.0276, -0.0108], [0.0388, -0.0139, -0.0325], [0.0073, 0.0109, 0.0557], [0.0586, -0.0042, 0.004], [-0.0414, 0.0218, 0.0514]]}